Conformers of CO[C@@H]1C[C@@H](O)C(=O)O1, calculated (gas phase, atoms numbered as in the SMILES, hydrogens last, from a machine-learned potential, ±0.4 kJ/mol):

| conformer | shape | relative energy (kJ/mol) |
| --- | --- | --- |
| 1 | C1-O2-C3-C4 -178°; C4-C5-O6-H17 151° | 0.0 |
| 2 | C1-O2-C3-C4 -176°; C4-C5-O6-H17 171° | 9.6 |
| 3 | C1-O2-C3-C4 55°; C4-C5-O6-H17 152° | 13.9 |
| 4 | C1-O2-C3-C4 -88°; C4-C5-O6-H17 147° | 15.8 |
| 5 | C1-O2-C3-C4 57°; C4-C5-O6-H17 169° | 21.6 |